# Calculated conformers (gas phase, atoms numbered as in the SMILES, hydrogens last, from a machine-learned potential, ±0.4 kJ/mol)

## CSc1cccc(Cc2ccccc2)c1C(C)=O

conformer	shape	energy above the lowest (kJ/mol)
1	C1-S2-C3-C4 101°; C6-C7-C8-C9 116°; C7-C8-C9-C10 128°; C7-C15-C16-C17 106°	0.0
2	C1-S2-C3-C4 -62°; C6-C7-C8-C9 116°; C7-C8-C9-C10 128°; C7-C15-C16-C17 110°	4.5
3	C1-S2-C3-C4 101°; C6-C7-C8-C9 -70°; C7-C8-C9-C10 -68°; C7-C15-C16-C17 95°	4.6

## CSc1cccc(OC(C)=O)c1-c1ccccc1

conformer	shape	energy above the lowest (kJ/mol)
1	C1-S2-C3-C4 120°; C6-C7-O8-C9 106°; C7-O8-C9-C10 171°; C7-C12-C13-C14 117°	0.0
2	C1-S2-C3-C4 -117°; C6-C7-O8-C9 86°; C7-O8-C9-C10 178°; C7-C12-C13-C14 66°	1.0
3	C1-S2-C3-C4 125°; C6-C7-O8-C9 -86°; C7-O8-C9-C10 -177°; C7-C12-C13-C14 114°	1.0
4	C1-S2-C3-C4 -58°; C6-C7-O8-C9 101°; C7-O8-C9-C10 170°; C7-C12-C13-C14 -84°	5.8

## CSc1cccc(OC(C)=O)c1F

conformer	shape	energy above the lowest (kJ/mol)
1	C1-S2-C3-C4 -122°; C6-C7-O8-C9 116°; C7-O8-C9-C10 177°	0.0
2	C1-S2-C3-C4 -122°; C6-C7-O8-C9 -111°; C7-O8-C9-C10 -175°	2.2
3	C1-S2-C3-C4 68°; C6-C7-O8-C9 113°; C7-O8-C9-C10 175°	7.2

## Cc1c(O)cccc1CN

conformer	shape	energy above the lowest (kJ/mol)
1	C2-C3-O4-H14 2°; C7-C8-C9-N10 111°; C8-C9-N10-H20 -57°	0.0
2	C2-C3-O4-H14 179°; C7-C8-C9-N10 104°; C8-C9-N10-H20 -59°	1.2
3	C2-C3-O4-H14 -179°; C7-C8-C9-N10 -92°; C8-C9-N10-H20 -58°	2.5
4	C2-C3-O4-H14 0°; C7-C8-C9-N10 -103°; C8-C9-N10-H20 57°	2.7

## Cc1c(S)cccc1[N+](=O)[O-]

conformer	shape	energy above the lowest (kJ/mol)
1	C2-C3-S4-H15 -177°; C7-C8-N9-O10 139°	0.0
2	C2-C3-S4-H15 40°; C7-C8-N9-O10 -39°	1.7
3	C2-C3-S4-H15 -54°; C7-C8-N9-O10 136°	7.2

## Cc1cccc(C)c1Cc1ccccc1

conformer	shape	energy above the lowest (kJ/mol)
1	C6-C8-C9-C10 -96°; C8-C9-C10-C11 17°	0.0
2	C6-C8-C9-C10 -80°; C8-C9-C10-C11 -27°	0.1
3	C6-C8-C9-C10 81°; C8-C9-C10-C11 -149°	0.5